Calculated bonds broken and formed (gas phase, 298.15 K, bond dissociation enthalpies in kcal/mol, ±0.5 kcal/mol):

O=[N+]([O-])C1COCO1 + C -> CC1COCO1 + O=[NH+][O-]; broken C-N in O=[N+]([O-])C1COCO1 58.7, C-H in C 104.7; formed C-C in CC1COCO1 87.8, N-H in O=[NH+][O-] 70.4; ΔH 163.4 - 158.2 = 5.2 kcal/mol

CC(C)(C)c1ncon1 + N -> CC(C)(C)N + c1ncon1; broken C-C in CC(C)(C)c1ncon1 108.9, N-H in N 107.2; formed C-N in CC(C)(C)N 85.8, C-H in c1ncon1 119.3; ΔH 216.1 - 205.1 = 11.0 kcal/mol